**Geometry (calculated, gas phase, Å, at the energy minimum)**

27
C11H11NO3S
C -0.266 -0.258 1.825
C 0.269 0.393 2.963
C 1.226 1.356 2.799
C -1.205 -1.422 -0.440
C -1.263 -1.256 1.922
H -1.962 -1.438 -4.076
C 1.693 1.718 1.515
C -1.648 -0.964 -3.149
H -0.620 -0.623 -3.205
C 0.190 0.090 0.530
O -3.142 -2.568 -1.730
O -0.822 -3.262 -2.258
H 2.758 2.417 -2.105
C 2.576 2.356 -1.038
H -1.635 -1.538 2.898
H 2.245 3.327 -0.666
S -1.762 -2.231 -1.932
N -0.284 -0.508 -0.593
H -0.088 0.120 3.946
O 1.566 1.377 -0.873
H -2.320 -0.155 -2.881
C -1.752 -1.845 0.788
H -2.528 -2.594 0.802
H 2.450 2.482 1.432
H 3.493 2.062 -0.526
H 1.640 1.859 3.661
C 1.190 1.104 0.391
SMILES: COc1cccc2ccc(S(C)(=O)=O)nc12